# Conformers of NS(=O)(=O)[C@H]1CCCO[C@H]1[N+](=O)[O-] (computed, gas phase, atoms numbered as in the SMILES, hydrogens last, ±0.1 kcal/mol)

conformer: shape | ΔE (kcal/mol)
1: H14-N1-S2-O3 11°; N1-S2-C5-C6 -61°; O9-C10-N11-O12 44°; S2 on C5 equatorial; N11 on C10 axial | 0.00
2: H14-N1-S2-O3 -148°; N1-S2-C5-C6 -174°; O9-C10-N11-O12 -136°; S2 on C5 equatorial; N11 on C10 axial | 0.16
3: H14-N1-S2-O3 -106°; N1-S2-C5-C6 -38°; O9-C10-N11-O12 -27°; S2 on C5 equatorial; N11 on C10 axial; hydrogen bond N1-H···O13 2.22 Å | 0.70
4: H14-N1-S2-O3 -5°; N1-S2-C5-C6 63°; O9-C10-N11-O12 -125°; S2 on C5 equatorial; N11 on C10 axial | 2.71
5: H14-N1-S2-O3 16°; N1-S2-C5-C6 -58°; O9-C10-N11-O12 -144°; hydrogen bond N1-H···O12 2.30 Å | 3.60